## Weakest bonds, computed (isolated molecules, 298.15 K, ±2 kJ/mol)

| molecule | weakest bond | bond dissociation enthalpy (kJ/mol) |
| --- | --- | --- |
| O=[N+]([O-])NC1CCCC1Cl | N-N | 213 |